**Computed conformers (gas phase, atoms numbered as in the SMILES, hydrogens last, ±0.4 kJ/mol)**

C=C(C)[C@H]1C[C@H]1C(=O)O:

| conformer | shape | ΔE (kJ/mol) |
| --- | --- | --- |
| 1 | C1-C2-C4-C5 31°; C5-C6-C7-O8 15°; C6-C7-O9-H19 180° | 0.0 |
| 2 | C1-C2-C4-C5 33°; C5-C6-C7-O8 -165°; C6-C7-O9-H19 178° | 4.2 |
| 3 | C1-C2-C4-C5 -135°; C5-C6-C7-O8 13°; C6-C7-O9-H19 -180° | 5.4 |
| 4 | C1-C2-C4-C5 -126°; C5-C6-C7-O8 -170°; C6-C7-O9-H19 177° | 9.1 |
| 5 | C1-C2-C4-C5 -122°; C5-C6-C7-O8 -129°; C6-C7-O9-H19 20° | 25.6 |

C=CC[C@H]1O[C@H]1Cc1ccccc1:

| conformer | shape | ΔE (kJ/mol) |
| --- | --- | --- |
| 1 | C1-C2-C3-C4 -117°; C2-C3-C4-O5 -167°; O5-C6-C7-C8 158°; C6-C7-C8-C9 68° | 0.0 |
| 2 | C1-C2-C3-C4 14°; C2-C3-C4-O5 -166°; O5-C6-C7-C8 173°; C6-C7-C8-C9 73° | 0.5 |
| 3 | C1-C2-C3-C4 -116°; C2-C3-C4-O5 -166°; O5-C6-C7-C8 149°; C6-C7-C8-C9 -126° | 0.9 |
| 4 | C1-C2-C3-C4 -113°; C2-C3-C4-O5 -155°; O5-C6-C7-C8 -78°; C6-C7-C8-C9 -113° | 1.0 |
| 5 | C1-C2-C3-C4 131°; C2-C3-C4-O5 -169°; O5-C6-C7-C8 178°; C6-C7-C8-C9 -95° | 2.4 |

C=CC[C@H]1O[C@@H]1Cc1ccccc1:

| conformer | shape | ΔE (kJ/mol) |
| --- | --- | --- |
| 1 | C1-C2-C3-C4 -117°; C2-C3-C4-O5 -159°; O5-C6-C7-C8 -166°; C6-C7-C8-C9 -104° | 0.0 |
| 2 | C1-C2-C3-C4 -117°; C2-C3-C4-O5 -159°; O5-C6-C7-C8 -162°; C6-C7-C8-C9 -93° | 0.1 |
| 3 | C1-C2-C3-C4 10°; C2-C3-C4-O5 -158°; O5-C6-C7-C8 -154°; C6-C7-C8-C9 -75° | 0.6 |
| 4 | C1-C2-C3-C4 120°; C2-C3-C4-O5 74°; O5-C6-C7-C8 -163°; C6-C7-C8-C9 -88° | 1.2 |
| 5 | C1-C2-C3-C4 -119°; C2-C3-C4-O5 -43°; O5-C6-C7-C8 -161°; C6-C7-C8-C9 94° | 2.3 |

CN(C)C/C(C=O)=N\O:

| conformer | shape | ΔE (kJ/mol) |
| --- | --- | --- |
| 1 | C1-N2-C4-C5 169°; N2-C4-C5-C6 143°; C4-C5-C6-O7 -3°; C5-N8-O9-H19 13°; hydrogen bond O9-H···N2 1.76 Å | 0.0 |
| 2 | C1-N2-C4-C5 63°; N2-C4-C5-C6 -90°; C4-C5-C6-O7 -5°; C5-N8-O9-H19 178° | 11.9 |
| 3 | C1-N2-C4-C5 -74°; N2-C4-C5-C6 -79°; C4-C5-C6-O7 -8°; C5-N8-O9-H19 179° | 12.3 |
| 4 | C1-N2-C4-C5 -168°; N2-C4-C5-C6 -102°; C4-C5-C6-O7 0°; C5-N8-O9-H19 179° | 13.9 |

NC(=O)CC(=O)[C@H](O)c1ccc(N)cc1:

| conformer | shape | ΔE (kJ/mol) |
| --- | --- | --- |
| 1 | H16-N1-C2-O3 166°; N1-C2-C4-C5 44°; C2-C4-C5-O6 -42°; C4-C5-C7-O8 -179°; C5-C7-O8-H21 3°; hydrogen bond N1-H···O6 2.05 Å; hydrogen bond O8-H···O6 1.99 Å | 0.0 |
| 2 | H16-N1-C2-O3 8°; N1-C2-C4-C5 40°; C2-C4-C5-O6 -39°; C4-C5-C7-O8 180°; C5-C7-O8-H21 4°; hydrogen bond N1-H···O6 2.03 Å; hydrogen bond O8-H···O6 1.99 Å | 0.3 |
| 3 | H16-N1-C2-O3 -166°; N1-C2-C4-C5 -151°; C2-C4-C5-O6 -140°; C4-C5-C7-O8 169°; C5-C7-O8-H21 11°; hydrogen bond O8-H···O6 1.99 Å | 6.1 |

C=C(/C=C/Cc1ccccc1)CCl:

| conformer | shape | ΔE (kJ/mol) |
| --- | --- | --- |
| 1 | C1-C2-C3-C4 -179°; C3-C4-C5-C6 0°; C4-C5-C6-C7 89°; C1-C2-C12-Cl13 -109° | 0.0 |
| 2 | C1-C2-C3-C4 180°; C3-C4-C5-C6 -120°; C4-C5-C6-C7 -117°; C1-C2-C12-Cl13 -108° | 0.7 |
| 3 | C1-C2-C3-C4 178°; C3-C4-C5-C6 -120°; C4-C5-C6-C7 -130°; C1-C2-C12-Cl13 110° | 0.7 |
| 4 | C1-C2-C3-C4 179°; C3-C4-C5-C6 -120°; C4-C5-C6-C7 84°; C1-C2-C12-Cl13 -108° | 1.2 |
| 5 | C1-C2-C3-C4 -180°; C3-C4-C5-C6 0°; C4-C5-C6-C7 -89°; C1-C2-C12-Cl13 0° | 2.8 |